Computed reaction enthalpies from bond strengths (isolated molecules, 298.15 K, bond dissociation enthalpies in kJ/mol, from a machine-learned potential, ±2 kJ/mol)

O=C(CCF)SCO + BrBr (bromine) → O=C(CBr)SCO + FCBr: ΔH 4.0 kJ/mol
  broken: C-C in O=C(CCF)SCO 359.6, Br-Br in BrBr (bromine) 192.5
  formed: C-Br in O=C(CBr)SCO 256.2, C-Br in FCBr 291.9

CN(C)c1ccccc1C#N + ClCl (chlorine) → CN(CCl)c1ccccc1C#N + Cl (hydrogen chloride): ΔH -138.5 kJ/mol
  broken: C-H in CN(C)c1ccccc1C#N 400.8, Cl-Cl in ClCl (chlorine) 242.0
  formed: C-Cl in CN(CCl)c1ccccc1C#N 350.2, H-Cl in Cl (hydrogen chloride) 431.1